Enthalpies of homolysis of c1ccc(Cc2cc(C3CC3)n[nH]2)cc1 (calculated, gas phase, 298.15 K, from a machine-learned potential, ±3 kJ/mol)

bond: radicals formed; enthalpy of homolysis (kJ/mol)
- C-C: [c]1ccccc1 (phenyl radical) + [CH2]c1cc(C2CC2)n[nH]1; 378.6
- C-C: [CH2]c1ccccc1 (benzyl radical) + [c]1cc(C2CC2)n[nH]1; 412.5
- C-C: [c]1cc(Cc2ccccc2)[nH]n1 + [CH]1CC1; 494.4
- C-H: [c]1ccc(Cc2cc(C3CC3)n[nH]2)cc1 + [H] (hydrogen atom); 472.7
- C-H: [c]1cccc(Cc2cc(C3CC3)n[nH]2)c1 + [H] (hydrogen atom); 471.5
- C-H: [c]1ccccc1Cc1cc(C2CC2)n[nH]1 + [H] (hydrogen atom); 471.5
- C-H: [CH](c1ccccc1)c1cc(C2CC2)n[nH]1 + [H] (hydrogen atom); 342.1
- C-H: [c]1c(C2CC2)n[nH]c1Cc1ccccc1 + [H] (hydrogen atom); 502.5
- C-H: c1ccc(Cc2cc([C]3CC3)n[nH]2)cc1 + [H] (hydrogen atom); 422.8
- C-H: [CH]1CC1c1cc(Cc2ccccc2)[nH]n1 + [H] (hydrogen atom); 453.8
- N-H: C1=C(Cc2ccccc2)[N]N=C1C1CC1 + [H] (hydrogen atom); 419.5